Computed bond dissociation enthalpy by substituent (isolated molecules, 298.15 K, ±2 kJ/mol)

{"substituent": "dimethylamino", "molecule": "CCC#CCN(C)C", "product": "[CH2]C + [C]#CCN(C)C", "bond_dissociation_enthalpy_kj_per_mol": 515.5}
{"substituent": "amino", "molecule": "CCC#CCN", "product": "[CH2]C + [C]#CCN", "bond_dissociation_enthalpy_kj_per_mol": 516.5}
{"substituent": "methyl", "molecule": "CCC#CCC", "product": "[CH2]C + [C]#CCC", "bond_dissociation_enthalpy_kj_per_mol": 517.0}
{"substituent": "aminomethyl", "molecule": "CCC#CCCN", "product": "[CH2]C + [C]#CCCN", "bond_dissociation_enthalpy_kj_per_mol": 517.2}
{"substituent": "ethyl", "molecule": "CCC#CCCC", "product": "[CH2]C + [C]#CCCC", "bond_dissociation_enthalpy_kj_per_mol": 517.2}
{"substituent": "H", "molecule": "CC#CCC", "product": "[C]#CC + [CH2]C", "bond_dissociation_enthalpy_kj_per_mol": 517.3}
{"substituent": "phenyl", "molecule": "CCC#CCc1ccccc1", "product": "[CH2]C + [C]#CCc1ccccc1", "bond_dissociation_enthalpy_kj_per_mol": 517.4}
{"substituent": "isopropyl", "molecule": "CCC#CCC(C)C", "product": "[CH2]C + [C]#CCC(C)C", "bond_dissociation_enthalpy_kj_per_mol": 517.5}
{"substituent": "tert-butyl", "molecule": "CCC#CCC(C)(C)C", "product": "[CH2]C + [C]#CCC(C)(C)C", "bond_dissociation_enthalpy_kj_per_mol": 517.8}
{"substituent": "hydroxymethyl", "molecule": "CCC#CCCO", "product": "[CH2]C + [C]#CCCO", "bond_dissociation_enthalpy_kj_per_mol": 518.3}
{"substituent": "cyclopropyl", "molecule": "CCC#CCC1CC1", "product": "[CH2]C + [C]#CCC1CC1", "bond_dissociation_enthalpy_kj_per_mol": 518.3}
{"substituent": "methoxy", "molecule": "CCC#CCOC", "product": "[CH2]C + [C]#CCOC", "bond_dissociation_enthalpy_kj_per_mol": 518.8}
{"substituent": "benzyl", "molecule": "CCC#CCCc1ccccc1", "product": "[CH2]C + [C]#CCCc1ccccc1", "bond_dissociation_enthalpy_kj_per_mol": 519.1}
{"substituent": "vinyl", "molecule": "C=CCC#CCC", "product": "[C]#CCC=C + [CH2]C", "bond_dissociation_enthalpy_kj_per_mol": 519.2}
{"substituent": "methylthio", "molecule": "CCC#CCSC", "product": "[CH2]C + [C]#CCSC", "bond_dissociation_enthalpy_kj_per_mol": 519.7}
{"substituent": "hydroxy", "molecule": "CCC#CCO", "product": "[CH2]C + [C]#CCO", "bond_dissociation_enthalpy_kj_per_mol": 520.4}
{"substituent": "mercapto", "molecule": "CCC#CCS", "product": "[CH2]C + [C]#CCS", "bond_dissociation_enthalpy_kj_per_mol": 520.6}
{"substituent": "ethynyl", "molecule": "C#CCC#CCC", "product": "[C]#CCC#C + [CH2]C", "bond_dissociation_enthalpy_kj_per_mol": 521.3}
{"substituent": "carbamoyl", "molecule": "CCC#CCC(N)=O", "product": "[CH2]C + [C]#CCC(N)=O", "bond_dissociation_enthalpy_kj_per_mol": 521.5}
{"substituent": "acetyl", "molecule": "CCC#CCC(C)=O", "product": "[CH2]C + [C]#CCC(C)=O", "bond_dissociation_enthalpy_kj_per_mol": 521.7}
{"substituent": "formyl", "molecule": "CCC#CCC=O", "product": "[CH2]C + [C]#CCC=O", "bond_dissociation_enthalpy_kj_per_mol": 522.2}
{"substituent": "methoxycarbonyl", "molecule": "CCC#CCC(=O)OC", "product": "[CH2]C + [C]#CCC(=O)OC", "bond_dissociation_enthalpy_kj_per_mol": 522.4}
{"substituent": "acetamido", "molecule": "CCC#CCNC(C)=O", "product": "[CH2]C + [C]#CCNC(C)=O", "bond_dissociation_enthalpy_kj_per_mol": 522.4}
{"substituent": "acetoxy", "molecule": "CCC#CCOC(C)=O", "product": "[CH2]C + [C]#CCOC(C)=O", "bond_dissociation_enthalpy_kj_per_mol": 523.3}
{"substituent": "carboxy", "molecule": "CCC#CCC(=O)O", "product": "[CH2]C + [C]#CCC(=O)O", "bond_dissociation_enthalpy_kj_per_mol": 523.3}
{"substituent": "fluoro", "molecule": "CCC#CCF", "product": "[CH2]C + [C]#CCF", "bond_dissociation_enthalpy_kj_per_mol": 524.3}
{"substituent": "chloro", "molecule": "CCC#CCCl", "product": "[CH2]C + [C]#CCCl", "bond_dissociation_enthalpy_kj_per_mol": 524.6}
{"substituent": "bromo", "molecule": "CCC#CCBr", "product": "[CH2]C + [C]#CCBr", "bond_dissociation_enthalpy_kj_per_mol": 525.0}
{"substituent": "trifluoromethyl", "molecule": "CCC#CCC(F)(F)F", "product": "[CH2]C + [C]#CCC(F)(F)F", "bond_dissociation_enthalpy_kj_per_mol": 525.4}
{"substituent": "cyano", "molecule": "CCC#CCC#N", "product": "[CH2]C + [C]#CCC#N", "bond_dissociation_enthalpy_kj_per_mol": 526.7}
{"substituent": "methylsulfonyl", "molecule": "CCC#CCS(C)(=O)=O", "product": "[CH2]C + [C]#CCS(C)(=O)=O", "bond_dissociation_enthalpy_kj_per_mol": 527.1}
{"substituent": "nitro", "molecule": "CCC#CC[N+](=O)[O-]", "product": "[CH2]C + [C]#CC[N+](=O)[O-]", "bond_dissociation_enthalpy_kj_per_mol": 529.7}

{"substituent": "vinyl", "molecule": "C=CCC(N)CC", "product": "[CH2]C=C + CC[CH]N", "bond_dissociation_enthalpy_kj_per_mol": 290.1}
{"substituent": "phenyl", "molecule": "CCC(N)Cc1ccccc1", "product": "CC[CH]N + [CH2]c1ccccc1", "bond_dissociation_enthalpy_kj_per_mol": 300.6}
{"substituent": "ethynyl", "molecule": "C#CCC(N)CC", "product": "C#C[CH2] + CC[CH]N", "bond_dissociation_enthalpy_kj_per_mol": 306.8}
{"substituent": "dimethylamino", "molecule": "CCC(N)CN(C)C", "product": "CC[CH]N + [CH2]N(C)C", "bond_dissociation_enthalpy_kj_per_mol": 318.0}
{"substituent": "amino", "molecule": "CCC(N)CN", "product": "CC[CH]N + [CH2]N", "bond_dissociation_enthalpy_kj_per_mol": 320.4}
{"substituent": "methylthio", "molecule": "CCC(N)CSC", "product": "CC[CH]N + [CH2]SC", "bond_dissociation_enthalpy_kj_per_mol": 320.6}
{"substituent": "formyl", "molecule": "CCC(N)CC=O", "product": "CC[CH]N + [CH2]C=O", "bond_dissociation_enthalpy_kj_per_mol": 324.3}
{"substituent": "mercapto", "molecule": "CCC(N)CS", "product": "CC[CH]N + [CH2]S", "bond_dissociation_enthalpy_kj_per_mol": 326.0}
{"substituent": "cyano", "molecule": "CCC(N)CC#N", "product": "CC[CH]N + [CH2]C#N", "bond_dissociation_enthalpy_kj_per_mol": 326.3}
{"substituent": "acetyl", "molecule": "CCC(N)CC(C)=O", "product": "CC[CH]N + [CH2]C(C)=O", "bond_dissociation_enthalpy_kj_per_mol": 330.4}
{"substituent": "acetamido", "molecule": "CCC(N)CNC(C)=O", "product": "CC[CH]N + [CH2]NC(C)=O", "bond_dissociation_enthalpy_kj_per_mol": 331.1}
{"substituent": "cyclopropyl", "molecule": "CCC(N)CC1CC1", "product": "CC[CH]N + [CH2]C1CC1", "bond_dissociation_enthalpy_kj_per_mol": 334.9}
{"substituent": "tert-butyl", "molecule": "CCC(N)CC(C)(C)C", "product": "CC[CH]N + [CH2]C(C)(C)C", "bond_dissociation_enthalpy_kj_per_mol": 338.2}
{"substituent": "methoxycarbonyl", "molecule": "CCC(N)CC(=O)OC", "product": "CC[CH]N + [CH2]C(=O)OC", "bond_dissociation_enthalpy_kj_per_mol": 338.8}
{"substituent": "carboxy", "molecule": "CCC(N)CC(=O)O", "product": "CC[CH]N + [CH2]C(=O)O", "bond_dissociation_enthalpy_kj_per_mol": 339.1}
{"substituent": "methoxy", "molecule": "CCC(N)COC", "product": "CC[CH]N + [CH2]OC", "bond_dissociation_enthalpy_kj_per_mol": 339.8}
{"substituent": "methyl", "molecule": "CCC(N)CC", "product": "[CH2]C + CC[CH]N", "bond_dissociation_enthalpy_kj_per_mol": 343.5}
{"substituent": "ethyl", "molecule": "CCCC(N)CC", "product": "[CH2]CC + CC[CH]N", "bond_dissociation_enthalpy_kj_per_mol": 343.7}
{"substituent": "isopropyl", "molecule": "CCC(N)CC(C)C", "product": "CC[CH]N + [CH2]C(C)C", "bond_dissociation_enthalpy_kj_per_mol": 344.5}
{"substituent": "carbamoyl", "molecule": "CCC(N)CC(N)=O", "product": "CC[CH]N + [CH2]C(N)=O", "bond_dissociation_enthalpy_kj_per_mol": 344.7}
{"substituent": "hydroxy", "molecule": "CCC(N)CO", "product": "CC[CH]N + [CH2]O", "bond_dissociation_enthalpy_kj_per_mol": 345.2}
{"substituent": "chloro", "molecule": "CCC(N)CCl", "product": "CC[CH]N + [CH2]Cl", "bond_dissociation_enthalpy_kj_per_mol": 348.3}
{"substituent": "acetoxy", "molecule": "CCC(N)COC(C)=O", "product": "CC[CH]N + [CH2]OC(C)=O", "bond_dissociation_enthalpy_kj_per_mol": 349.1}
{"substituent": "H", "molecule": "CCC(C)N", "product": "CC[CH]N + [CH3]", "bond_dissociation_enthalpy_kj_per_mol": 349.2}
{"substituent": "aminomethyl", "molecule": "CCC(N)CCN", "product": "CC[CH]N + [CH2]CN", "bond_dissociation_enthalpy_kj_per_mol": 350.0}
{"substituent": "benzyl", "molecule": "CCC(N)CCc1ccccc1", "product": "CC[CH]N + [CH2]Cc1ccccc1", "bond_dissociation_enthalpy_kj_per_mol": 351.0}
{"substituent": "bromo", "molecule": "CCC(N)CBr", "product": "CC[CH]N + [CH2]Br", "bond_dissociation_enthalpy_kj_per_mol": 353.4}
{"substituent": "nitro", "molecule": "CCC(N)C[N+](=O)[O-]", "product": "CC[CH]N + [CH2][N+](=O)[O-]", "bond_dissociation_enthalpy_kj_per_mol": 353.5}
{"substituent": "hydroxymethyl", "molecule": "CCC(N)CCO", "product": "CC[CH]N + [CH2]CO", "bond_dissociation_enthalpy_kj_per_mol": 359.8}
{"substituent": "fluoro", "molecule": "CCC(N)CF", "product": "CC[CH]N + [CH2]F", "bond_dissociation_enthalpy_kj_per_mol": 360.6}
{"substituent": "trifluoromethyl", "molecule": "CCC(N)CC(F)(F)F", "product": "CC[CH]N + [CH2]C(F)(F)F", "bond_dissociation_enthalpy_kj_per_mol": 361.0}
{"substituent": "methylsulfonyl", "molecule": "CCC(N)CS(C)(=O)=O", "product": "CC[CH]N + [CH2]S(C)(=O)=O", "bond_dissociation_enthalpy_kj_per_mol": 365.4}